Calculated conformers (gas phase, atoms numbered as in the SMILES, hydrogens last, ±0.004 eV):

**CO[C@]1([C@](O)(/C=N\O)C2CCCCC2)CNCN[C@@H]1C(=O)CF**

conformer: shape, ΔE (eV)
- 1: C1-O2-C3-C4 135°; O2-C3-C4-O5 162°; C3-C4-O5-H27 -164°; C3-C4-C6-N7 160°; C6-N7-O8-H29 -176°; O2 on C3 equatorial; C4 on C3 axial; C20 on C19 axial; C4 on C9 equatorial; hydrogen bond O5-H···O8 1.85 Å; hydrogen bond N18-H···O5 2.23 Å, 0.000
- 2: C1-O2-C3-C4 75°; O2-C3-C4-O5 -70°; C3-C4-O5-H27 -95°; C3-C4-C6-N7 100°; C6-N7-O8-H29 173°; O2 on C3 equatorial; C4 on C3 axial; C20 on C19 axial; C4 on C9 equatorial; hydrogen bond O5-H···O8 1.82 Å, 0.068
- 3: C1-O2-C3-C4 112°; O2-C3-C4-O5 57°; C3-C4-O5-H27 -41°; C3-C4-C6-N7 143°; C6-N7-O8-H29 -9°; O2 on C3 equatorial; C4 on C3 axial; C20 on C19 axial; C4 on C9 equatorial; hydrogen bond O5-H···O2 2.04 Å; hydrogen bond O8-H···O5 1.77 Å, 0.190
- 4: C1-O2-C3-C4 87°; O2-C3-C4-O5 -57°; C3-C4-O5-H27 173°; C3-C4-C6-N7 -95°; C6-N7-O8-H29 -177°; O2 on C3 equatorial; C4 on C3 axial; C20 on C19 axial; C4 on C9 equatorial; hydrogen bond N18-H···O8 2.13 Å, 0.195
- 5: C1-O2-C3-C4 93°; O2-C3-C4-O5 49°; C3-C4-O5-H27 -58°; C3-C4-C6-N7 96°; C6-N7-O8-H29 178°; hydrogen bond O5-H···O8 2.11 Å, 0.215

**CO[C@]1([C@@H](O)C#N)CCCSC1**

- 1: C1-O2-C3-C4 -86°; O2-C3-C4-O5 -45°; C3-C4-O5-H17 38°; O2 on C3 equatorial; C4 on C3 axial; hydrogen bond O5-H···O2 2.10 Å, 0.000
- 2: C1-O2-C3-C4 -169°; O2-C3-C4-O5 -55°; C3-C4-O5-H17 50°; O2 on C3 equatorial; C4 on C3 axial; hydrogen bond O5-H···O2 2.15 Å, 0.001
- 3: C1-O2-C3-C4 74°; O2-C3-C4-O5 49°; C3-C4-O5-H17 -33°; O2 on C3 axial; C4 on C3 equatorial; hydrogen bond O5-H···O2 2.10 Å, 0.065
- 4: C1-O2-C3-C4 59°; O2-C3-C4-O5 -81°; C3-C4-O5-H17 -176°; O2 on C3 equatorial; C4 on C3 axial, 0.093
- 5: C1-O2-C3-C4 -86°; O2-C3-C4-O5 70°; C3-C4-O5-H17 -177°; O2 on C3 axial; C4 on C3 equatorial, 0.099

**CO[C@]1([C@H](O)C(F)(F)F)N[C@H]2CCOC[C@H]2C[C@H]1NO**

- 1: C1-O2-C3-C4 98°; O2-C3-C4-O5 51°; C3-C4-O5-H25 -45°; C3-C4-C6-F7 -61°; C17-C18-N19-O20 73°; hydrogen bond O5-H···O2 2.15 Å, 0.000
- 2: C1-O2-C3-C4 60°; O2-C3-C4-O5 -175°; C3-C4-O5-H25 -55°; C3-C4-C6-F7 69°; C17-C18-N19-O20 -71°, 0.012
- 3: C1-O2-C3-C4 162°; O2-C3-C4-O5 -65°; C3-C4-O5-H25 46°; C3-C4-C6-F7 175°; C17-C18-N19-O20 -141°; hydrogen bond O5-H···O2 2.10 Å, 0.088
- 4: C1-O2-C3-C4 -179°; O2-C3-C4-O5 71°; C3-C4-O5-H25 33°; C3-C4-C6-F7 -49°; C17-C18-N19-O20 -71°, 0.150
- 5: C1-O2-C3-C4 165°; O2-C3-C4-O5 -164°; C3-C4-O5-H25 170°; C3-C4-C6-F7 -163°; C17-C18-N19-O20 -151°; hydrogen bond N10-H···O5 2.16 Å, 0.182

**CO[C@]1([C@H](O)C(F)(F)F)N[C@H]2CCOC[C@@H]2C[C@H]1NO**

- 1: C1-O2-C3-C4 61°; O2-C3-C4-O5 -176°; C3-C4-O5-H25 -55°; C3-C4-C6-F7 -54°; C17-C18-N19-O20 -74°; O2 on C3 axial; C4 on C3 equatorial; C12 on C11 equatorial; C15 on C16 equatorial; N19 on C18 axial; N10 on C11 equatorial; C17 on C16 equatorial, 0.000
- 2: C1-O2-C3-C4 60°; O2-C3-C4-O5 -176°; C3-C4-O5-H25 -56°; C3-C4-C6-F7 -173°; C17-C18-N19-O20 -78°; O2 on C3 axial; C4 on C3 equatorial; C12 on C11 equatorial; C15 on C16 equatorial; N19 on C18 axial; N10 on C11 equatorial; C17 on C16 equatorial, 0.173
- 3: C1-O2-C3-C4 -73°; O2-C3-C4-O5 83°; C3-C4-O5-H25 176°; C3-C4-C6-F7 -174°; C17-C18-N19-O20 -68°; O2 on C3 axial; C4 on C3 equatorial; C12 on C11 equatorial; C15 on C16 equatorial; N19 on C18 axial; N10 on C11 equatorial; C17 on C16 equatorial; hydrogen bond N19-H···O5 2.28 Å, 0.214
- 4: C1-O2-C3-C4 62°; O2-C3-C4-O5 -176°; C3-C4-O5-H25 -55°; C3-C4-C6-F7 68°; C17-C18-N19-O20 -71°, 0.256

**CO[C@]1([C@H](O)C(F)(F)F)N[C@H]2CCOC[C@@H]2C[C@@H]1NO**

- 1: C1-O2-C3-C4 68°; O2-C3-C4-O5 26°; C3-C4-O5-H25 58°; C3-C4-C6-F7 171°; C17-C18-N19-O20 -40°; O2 on C3 axial; C4 on C3 equatorial; C12 on C11 equatorial; C15 on C16 equatorial; N19 on C18 equatorial; N10 on C11 equatorial; C17 on C16 equatorial; hydrogen bond O20-H···O2 1.97 Å, 0.000
- 2: C1-O2-C3-C4 76°; O2-C3-C4-O5 -69°; C3-C4-O5-H25 174°; C3-C4-C6-F7 -62°; C17-C18-N19-O20 175°; O2 on C3 axial; C4 on C3 equatorial; C12 on C11 equatorial; C15 on C16 equatorial; N19 on C18 equatorial; N10 on C11 equatorial; C17 on C16 equatorial, 0.003
- 3: C1-O2-C3-C4 64°; O2-C3-C4-O5 -75°; C3-C4-O5-H25 -28°; C3-C4-C6-F7 172°; C17-C18-N19-O20 -35°; O2 on C3 axial; C4 on C3 equatorial; C12 on C11 equatorial; C15 on C16 equatorial; N19 on C18 equatorial; N10 on C11 equatorial; C17 on C16 equatorial; hydrogen bond O5-H···N10 2.05 Å; hydrogen bond O20-H···O2 2.22 Å, 0.036
- 4: C1-O2-C3-C4 75°; O2-C3-C4-O5 -66°; C3-C4-O5-H25 166°; C3-C4-C6-F7 177°; C17-C18-N19-O20 172°; O2 on C3 axial; C4 on C3 equatorial; C12 on C11 equatorial; C15 on C16 equatorial; N19 on C18 equatorial; N10 on C11 equatorial; C17 on C16 equatorial, 0.144
- 5: C1-O2-C3-C4 -170°; O2-C3-C4-O5 47°; C3-C4-O5-H25 -47°; C3-C4-C6-F7 -66°; C17-C18-N19-O20 70°; O2 on C3 axial; C4 on C3 equatorial; C12 on C11 equatorial; C15 on C16 equatorial; N19 on C18 equatorial; N10 on C11 equatorial; C17 on C16 equatorial; hydrogen bond O5-H···O2 2.02 Å; hydrogen bond N19-H···O5 2.10 Å, 0.178

**CO[C@]1([C@H](O)c2c(C(=O)O)ccc3nncnc23)CCC[C@H](Cl)C1**

- 1: C1-O2-C3-C4 -167°; O2-C3-C4-O5 77°; C3-C4-O5-H29 -77°; C3-C4-C6-C7 71°; C6-C7-C8-O9 47°; hydrogen bond O5-H···O9 1.79 Å, 0.000
- 2: C1-O2-C3-C4 83°; O2-C3-C4-O5 -177°; C3-C4-O5-H29 -86°; C3-C4-C6-C7 78°; C6-C7-C8-O9 34°; O2 on C3 axial; C4 on C3 equatorial; Cl23 on C22 axial; hydrogen bond O5-H···O9 1.76 Å, 0.004
- 3: C1-O2-C3-C4 166°; O2-C3-C4-O5 -178°; C3-C4-O5-H29 -87°; C3-C4-C6-C7 -83°; C6-C7-C8-O9 -46°; hydrogen bond O5-H···N17 1.84 Å, 0.017
- 4: C1-O2-C3-C4 173°; O2-C3-C4-O5 53°; C3-C4-O5-H29 -66°; C3-C4-C6-C7 -101°; C6-C7-C8-O9 30°; hydrogen bond O5-H···N17 1.99 Å, 0.089
- 5: C1-O2-C3-C4 -68°; O2-C3-C4-O5 -44°; C3-C4-O5-H29 25°; C3-C4-C6-C7 101°; C6-C7-C8-O9 107°; hydrogen bond O5-H···O2 1.98 Å, 0.121